Geometry and vibrations (computed, isolated molecules, Å, at the energy minimum):

**O=C(N[C@H]1CCc2cc[nH]c2C1)c1ccccc1, C15H16N2O**

Harmonic vibrations (cm^-1): 20, 28, 48, 82, 96, 148, 174, 226, 256, 282, 302, 337, 379, 397, 408, 410, 443, 466, 499, 520, 595, 625, 634, 648, 675, 699, 702, 719, 721, 750, 813, 840, 851, 863, 886, 911, 922, 944, 952, 986, 994, 996, 1012, 1018, 1049, 1079, 1100, 1100, 1107, 1120, 1162, 1168, 1174, 1184, 1202, 1217, 1242, 1263, 1284, 1293, 1328, 1338, 1352, 1354, 1376, 1398, 1403, 1447, 1480, 1482, 1495, 1508, 1512, 1524, 1528, 1558, 1628, 1640, 1652, 1723, 2994, 3023, 3045, 3066, 3084, 3088, 3095, 3171, 3186, 3196, 3207, 3213, 3242, 3272, 3660, 3686
Zero-point energy: 178.7 kcal/mol
Entropy at 298.15 K (vibrations below 60 cm^-1 counted as 60): 511.3 J/(mol K)
Rotational constants (GHz): 0.778, 0.244, 0.221

34
O=C(N[C@H]1CCc2cc[nH]c2C1)c1ccccc1
H 1.1424 3.1514 -2.0388
C -1.6267 -0.7454 0.3439
H -3.2500 -1.9594 2.0124
C -0.3278 -0.3329 2.4906
H 0.4657 0.1581 1.9421
C 1.3329 -0.1404 -2.1233
C -0.0728 -0.5681 -2.3666
H 3.8276 1.8745 -1.3489
H -0.2799 -1.5564 -1.9542
C 1.7535 1.1150 -1.7582
O -2.3190 -1.5408 -0.2756
C -2.4110 -1.5412 2.5495
H -0.4320 0.9070 0.2909
H -1.3410 2.5794 -1.6822
C -1.0088 0.4507 -1.7045
H -1.0954 -1.2548 5.6588
H -0.6005 1.9555 -3.1505
H -2.0259 0.2598 -2.0438
C 3.5629 -0.2181 -1.9121
C -0.5968 1.8783 -2.0619
H 4.5380 -0.6702 -1.9311
H -3.0551 -2.2040 4.4825
H -0.2954 -0.6092 -3.4368
N 2.4383 -0.9436 -2.2149
N -1.0028 0.2935 -0.2605
C -2.2920 -1.6791 3.9258
H 0.6608 -0.0777 4.3752
H 0.7493 2.5036 -0.4743
C 3.1721 1.0650 -1.6220
C -1.4367 -0.8559 1.8257
H 2.4245 -1.9166 -2.4547
C -1.1900 -1.1453 4.5879
C 0.7974 2.2455 -1.5384
C -0.2053 -0.4782 3.8682

**O=C(N[C@H]1CCc2ccccc2OC1)c1cccc2ncnnc12, C18H16N4O2**

Harmonic vibrations (cm^-1): 18, 26, 41, 67, 84, 104, 126, 153, 180, 199, 209, 234, 254, 300, 325, 362, 365, 383, 399, 427, 443, 466, 468, 484, 524, 532, 544, 563, 591, 602, 638, 657, 676, 698, 737, 757, 777, 783, 797, 802, 822, 838, 866, 867, 878, 921, 929, 959, 960, 964, 974, 994, 1019, 1020, 1031, 1051, 1060, 1072, 1079, 1106, 1118, 1134, 1154, 1155, 1170, 1189, 1210, 1225, 1242, 1250, 1278, 1279, 1302, 1304, 1314, 1318, 1330, 1344, 1366, 1382, 1404, 1409, 1426, 1442, 1463, 1482, 1490, 1494, 1501, 1516, 1531, 1554, 1587, 1615, 1629, 1642, 1654, 1723, 3018, 3020, 3032, 3064, 3080, 3090, 3119, 3170, 3188, 3197, 3200, 3210, 3211, 3213, 3218, 3488
Zero-point energy: 199.2 kcal/mol
Entropy at 298.15 K (vibrations below 60 cm^-1 counted as 60): 580.7 J/(mol K)
Rotational constants (GHz): 0.577, 0.107, 0.098

40
O=C(N[C@H]1CCc2ccccc2OC1)c1cccc2ncnnc12
H 6.2091 0.2582 2.3786
C 2.7729 1.9297 1.6621
C 4.6567 0.5807 0.9358
N -2.7075 -1.4122 0.3743
C -1.1551 -0.0655 -1.8530
C 3.4262 1.1746 0.6852
C -4.1619 -2.4714 -1.2101
H -0.6234 2.1992 1.0770
O 2.8845 1.0332 -0.5698
C -4.5564 -2.6997 -2.5492
H 2.8903 2.6304 3.6783
H 5.0641 1.5620 4.1514
C 3.3833 2.0486 2.9099
H -1.2033 -0.2293 0.1657
C -3.8641 -2.0859 -3.5545
H -2.2189 -0.7593 -4.0674
H 1.7582 -0.5667 0.1093
C -2.3501 -0.9878 -1.9852
N -0.7177 0.2059 -0.6092
C -2.7667 -1.2376 -3.2684
C 5.2524 0.7216 2.1837
C 0.4301 1.0653 -0.3791
N -3.3642 -1.9926 1.3349
O -0.6354 0.3961 -2.8595
C -3.0673 -1.6193 -0.9195
C -4.4039 -2.7999 1.0026
C 4.6108 1.4518 3.1769
H 0.4070 1.8635 -1.1233
N -4.8371 -3.0713 -0.2047
H 1.1842 3.2055 2.2307
H 1.6072 3.3067 0.5300
C 1.4678 2.6114 1.3621
H -5.3954 -3.3551 -2.7308
H -4.9093 -3.2536 1.8428
H 1.6509 -0.1685 -1.6218
H -4.1486 -2.2451 -4.5846
H 5.1291 0.0170 0.1441
H 0.2823 0.8521 1.7560
C 0.3229 1.6583 1.0169
C 1.6964 0.2489 -0.6182

**O=C(N[C@H]1CCc2ccncc2CC1)[C@H]1CC[C@@H](C(F)F)SC1, C17H22F2N2OS**

Harmonic vibrations (cm^-1): 6, 22, 34, 44, 59, 76, 107, 126, 129, 166, 178, 203, 216, 224, 240, 271, 298, 313, 319, 338, 355, 362, 400, 414, 422, 432, 447, 468, 497, 507, 560, 602, 608, 619, 695, 726, 740, 745, 772, 775, 809, 810, 815, 836, 853, 866, 896, 909, 926, 945, 952, 964, 981, 992, 1022, 1034, 1045, 1056, 1082, 1086, 1096, 1099, 1114, 1122, 1128, 1155, 1172, 1177, 1192, 1196, 1213, 1225, 1227, 1254, 1264, 1269, 1279, 1286, 1302, 1306, 1324, 1335, 1338, 1352, 1357, 1374, 1378, 1381, 1381, 1397, 1403, 1408, 1420, 1425, 1447, 1475, 1485, 1486, 1487, 1497, 1498, 1505, 1530, 1540, 1614, 1643, 1733, 3014, 3021, 3024, 3028, 3028, 3040, 3049, 3052, 3063, 3064, 3075, 3085, 3089, 3089, 3092, 3109, 3118, 3133, 3153, 3169, 3187, 3638
Zero-point energy: 235.9 kcal/mol
Entropy at 298.15 K (vibrations below 60 cm^-1 counted as 60): 627.4 J/(mol K)
Rotational constants (GHz): 0.809, 0.074, 0.073

45
O=C(N[C@H]1CCc2ccncc2CC1)[C@H]1CC[C@@H](C(F)F)SC1
C -0.1638 1.8322 0.9700
F -3.0189 -4.7527 -4.5305
H -0.3691 -3.4278 -1.1101
C 3.0098 4.1924 4.1022
C 2.8375 2.8140 4.0883
H 2.3636 0.6309 1.4683
C 1.5289 0.1936 2.0259
C -0.6496 -3.7058 -3.2114
C 1.0547 4.5104 2.9961
S -0.9555 -1.3810 -4.7267
C -0.4554 2.6590 2.2251
C 0.7813 3.1461 2.9231
C -0.4976 -1.4735 -1.9970
H -0.8759 -3.6215 -5.3404
O -1.8873 -0.6874 -0.2083
C -0.7595 -0.8019 -0.6615
H -0.5838 -0.0844 1.8045
H -1.0574 3.5240 1.9470
H 3.8852 4.6304 4.5641
H 0.3507 5.2141 2.5659
H 0.6225 2.3169 0.3843
C -1.3122 -3.1355 -4.4651
H 0.4260 -3.7221 -3.3971
H -0.9907 0.3151 -3.1233
H -1.9756 -2.9789 -1.6540
H 0.5672 -1.4161 -2.2431
C 0.2325 0.3836 1.2491
C -0.9199 -2.9413 -1.9175
H -2.3500 -0.7782 -2.8468
H 1.7134 -0.8801 2.0942
H -0.9722 -4.7414 -3.0947
C -1.2872 -0.7330 -3.0725
F -3.4890 -2.8714 -3.5301
H 0.5585 0.5160 3.9192
C 1.7079 2.2654 3.4899
H -3.2275 -3.0193 -5.4923
C -2.7986 -3.4076 -4.5702
H 3.5804 2.1731 4.5447
C 1.5076 0.7778 3.4423
H 1.2296 -0.3944 -0.4654
H -1.0617 1.7953 0.3524
N 2.1367 5.0452 3.5660
H 2.2941 0.3051 4.0302
N 0.3382 -0.3491 -0.0040
H -1.0678 2.0636 2.9093

**O=C(N[C@H]1CCc2ccoc2C1)c1ccc2cnccc2c1, C18H16N2O2**

Harmonic vibrations (cm^-1): 16, 25, 35, 55, 84, 104, 167, 180, 187, 230, 241, 269, 286, 339, 344, 377, 388, 411, 428, 470, 492, 506, 537, 543, 585, 602, 613, 643, 652, 659, 701, 741, 749, 758, 792, 800, 801, 826, 843, 863, 869, 879, 910, 928, 939, 942, 949, 970, 979, 994, 995, 1004, 1054, 1062, 1100, 1113, 1131, 1144, 1156, 1158, 1182, 1192, 1218, 1230, 1246, 1257, 1265, 1274, 1285, 1302, 1335, 1345, 1360, 1373, 1385, 1388, 1403, 1424, 1435, 1464, 1485, 1495, 1500, 1501, 1532, 1546, 1551, 1615, 1628, 1675, 1678, 1726, 3028, 3040, 3043, 3080, 3086, 3098, 3107, 3146, 3172, 3184, 3190, 3197, 3202, 3255, 3290, 3643
Zero-point energy: 192.5 kcal/mol
Entropy at 298.15 K (vibrations below 60 cm^-1 counted as 60): 557.0 J/(mol K)
Rotational constants (GHz): 0.698, 0.127, 0.115

38
O=C(N[C@H]1CCc2ccoc2C1)c1ccc2cnccc2c1
C -3.2424 0.1644 0.8341
C -0.2230 -0.8579 1.1416
H 0.8163 0.9746 -0.6961
C -3.3174 2.0728 -2.5470
C 3.8912 0.2204 0.5181
N -1.0666 -0.7116 0.0925
C -3.0339 -1.3395 -1.1852
C 1.5724 0.4855 -0.0963
H -2.0565 1.8828 0.2686
H -4.0036 -1.8321 -1.0869
C -3.1709 1.1957 -1.4183
H 1.8553 -1.7269 2.4635
C -3.0419 1.4637 0.0481
C -2.4853 -1.0123 0.2056
C 5.2687 0.5210 0.3624
H 6.6763 -1.3300 2.6130
C 2.1613 -1.0287 1.6963
H -3.5015 1.4644 -4.6872
N 6.2270 -0.0119 1.0816
C 1.2017 -0.4555 0.8981
C 4.5677 -1.2786 2.2872
C 2.8889 0.8195 -0.2791
C 3.5265 -0.7107 1.5162
H -2.5721 -1.8805 0.8563
H 5.5672 1.2356 -0.3976
C -3.3894 1.2710 -3.6368
O -0.5861 -1.3112 2.2162
H 4.3388 -1.9965 3.0625
C -3.1628 -0.0605 -1.9278
C 5.8623 -0.9096 2.0388
H 3.1729 1.5478 -1.0272
H -3.3690 3.1477 -2.5455
H -0.7243 -0.3405 -0.7758
O -3.2941 -0.0425 -3.2827
H -2.9096 0.2857 1.8640
H -2.3680 -2.0324 -1.7014
H -3.7716 2.2074 0.3698
H -4.3045 -0.0907 0.8562

**O=C(N[C@H]1CCc2cn[nH]c2C1)[C@H]1CCC[C@H]2CC[C@@H]21, C16H23N3O**

Harmonic vibrations (cm^-1): 22, 40, 46, 72, 89, 126, 150, 198, 205, 238, 241, 276, 296, 319, 325, 338, 383, 396, 404, 463, 479, 484, 502, 508, 512, 598, 605, 658, 685, 701, 715, 753, 757, 799, 810, 855, 871, 873, 880, 890, 900, 920, 941, 956, 964, 979, 984, 987, 998, 1026, 1034, 1077, 1101, 1108, 1120, 1120, 1139, 1151, 1158, 1165, 1180, 1190, 1206, 1214, 1215, 1235, 1238, 1247, 1262, 1267, 1270, 1272, 1279, 1308, 1311, 1323, 1330, 1342, 1348, 1369, 1374, 1376, 1386, 1401, 1404, 1415, 1423, 1453, 1482, 1486, 1491, 1492, 1494, 1503, 1508, 1508, 1539, 1549, 1636, 1741, 2990, 3001, 3010, 3019, 3021, 3027, 3035, 3040, 3047, 3047, 3063, 3074, 3076, 3080, 3094, 3095, 3098, 3101, 3119, 3130, 3243, 3616, 3678
Zero-point energy: 237.5 kcal/mol
Entropy at 298.15 K (vibrations below 60 cm^-1 counted as 60): 549.7 J/(mol K)
Rotational constants (GHz): 0.566, 0.251, 0.201

43
O=C(N[C@H]1CCc2cn[nH]c2C1)[C@H]1CCC[C@H]2CC[C@@H]21
C -1.2266 -1.2443 -0.3195
C -2.3873 -2.0198 0.3758
H -2.5397 -1.0998 3.2616
H -1.4741 -0.4973 -1.0709
H -1.4779 0.0750 1.3507
C -0.8324 -0.7757 1.0997
H -0.7830 -2.8591 1.5089
N -1.3784 1.9303 -2.5341
H -2.0561 2.5464 -2.1254
H 0.1101 2.7665 -0.3132
N -1.7690 1.0772 -3.5022
C 1.8807 0.4254 -3.0211
H 1.1868 -1.3705 1.4948
H 2.6044 2.4273 -0.2548
C -0.0596 1.8403 -2.2481
C -1.8396 -1.9245 3.1021
C -0.6582 0.4249 -3.8299
O 1.1970 1.7965 1.7998
H 1.3552 -0.2016 -0.5920
H -0.6740 -1.4618 4.8762
C 0.2757 -0.4430 3.2393
H -0.2739 0.4812 3.4275
H 2.3184 0.3878 -4.0190
H 1.9497 -0.5951 -2.6306
H -0.6983 -0.3334 -4.5942
H 0.1161 -2.5360 3.7424
H 2.9132 2.2921 -2.7117
C -1.4978 -2.0369 1.6372
H -2.7005 -2.9698 -0.0503
C 2.6966 1.3859 -2.1431
H 1.2250 -0.3429 3.7667
H -2.2942 -2.8296 3.5085
H 3.6503 0.9304 -1.8771
C 0.6948 2.6077 -1.2194
C 1.1528 0.7435 1.1850
H -3.2543 -1.3717 0.5040
H -0.4970 -1.9472 -0.7287
N 1.6283 0.6264 -0.0888
C 1.9584 1.8057 -0.8718
C 0.5284 -0.5264 1.7277
C -0.5048 -1.6376 3.8131
H 0.9844 3.5900 -1.6008
C 0.4506 0.8636 -3.0740

**O=C(N[C@H]1CCc2cn[nH]c2C1)[C@@H]1CCC[C@H]2CC[C@H]21, C16H23N3O**

Harmonic vibrations (cm^-1): 10, 24, 44, 58, 75, 121, 157, 168, 183, 209, 229, 271, 287, 305, 315, 335, 345, 385, 391, 429, 454, 470, 487, 504, 551, 606, 632, 658, 683, 694, 743, 751, 761, 770, 811, 853, 873, 875, 896, 903, 917, 921, 942, 944, 958, 963, 986, 994, 1013, 1044, 1064, 1082, 1089, 1097, 1109, 1122, 1130, 1146, 1158, 1162, 1184, 1189, 1205, 1220, 1225, 1240, 1250, 1258, 1262, 1263, 1263, 1277, 1286, 1310, 1317, 1326, 1333, 1349, 1354, 1369, 1371, 1383, 1384, 1400, 1403, 1414, 1423, 1453, 1484, 1487, 1487, 1496, 1496, 1504, 1505, 1509, 1537, 1550, 1638, 1733, 3003, 3014, 3018, 3020, 3022, 3030, 3033, 3050, 3054, 3055, 3060, 3064, 3076, 3077, 3083, 3084, 3089, 3095, 3108, 3123, 3245, 3645, 3682
Zero-point energy: 237.3 kcal/mol
Entropy at 298.15 K (vibrations below 60 cm^-1 counted as 60): 560.6 J/(mol K)
Rotational constants (GHz): 1.016, 0.136, 0.126

43
O=C(N[C@H]1CCc2cn[nH]c2C1)[C@@H]1CCC[C@H]2CC[C@H]21
H -0.0049 4.0754 -2.8289
C 0.7735 -2.9571 0.6860
H 4.8055 -1.1557 2.7603
C -2.2324 1.7035 -0.4961
C -3.4260 1.4816 -2.2753
O 0.0587 1.1525 1.3502
H 1.0438 2.2843 -1.4976
N 4.1979 -1.9528 2.7334
C -2.0212 3.7578 -2.1438
H -2.7314 1.1665 -3.0546
N 4.5451 -3.0635 3.4129
H 0.5011 -3.8693 2.6183
C -0.7955 1.3370 -0.8853
H 2.8212 -1.0004 0.2509
H -0.8217 0.6707 -1.7552
H 0.0792 -1.0646 -0.8748
H -4.4228 1.5578 -2.7042
H 0.0463 3.2586 -0.4268
C 3.5469 -3.9112 3.1865
C -2.8892 2.6993 -1.4877
C 2.5563 -3.3446 2.3561
H 0.3590 -1.2988 1.9933
H -4.1585 0.6567 -0.3829
C 0.8824 -1.4791 1.0517
H 1.3526 -4.8835 1.4713
H 3.5792 -4.8937 3.6269
H -2.5190 4.1459 -3.0356
H -0.2627 -3.1905 0.4363
H 2.3776 -0.0615 1.6785
C 1.2545 -3.8572 1.8268
C -3.2511 0.6467 -0.9843
C 2.3457 -1.0565 1.2345
H -2.2509 1.9836 0.5563
C -0.6251 3.2469 -2.4851
C 3.0169 -2.0766 2.0863
H -0.6746 2.5295 -3.3101
H 1.3806 -3.1438 -0.2060
C 0.0140 2.5730 -1.2766
H -2.8982 -0.3805 -1.0778
H -3.7333 3.1745 -0.9845
N 0.2299 -0.6733 0.0376
H -1.9154 4.5980 -1.4518
C -0.1338 0.6143 0.2707